**Bonds broken and formed (calculated, gas phase, 298.15 K, bond dissociation enthalpies in kJ/mol, ±1.8 kJ/mol)**

SC=CCS + ClCl -> SCCl + SC=CCl
Broken: C-C in SC=CCS 397.5, Cl-Cl in ClCl 242.0
Formed: C-Cl in SCCl 318.0, C-Cl in SC=CCl 402.5
ΔH = 639.5 - 720.5 = -81.0 kJ/mol